Calculated reaction enthalpies from bond strengths (gas phase, 298.15 K, bond dissociation enthalpies in kcal/mol, ±0.5 kcal/mol)

COC1CCCC1C(=O)N=[N+]=[N-] + N (ammonia) → CN (methylamine) + [N-]=[N+]=NC(=O)C1CCCC1O; broken C-O in COC1CCCC1C(=O)N=[N+]=[N-] 84.0, N-H in N (ammonia) 107.2; formed C-N in CN (methylamine) 84.2, O-H in [N-]=[N+]=NC(=O)C1CCCC1O 106.8; ΔH 191.2 - 191.0 = 0.2 kcal/mol

COC1CCCC1C1CC1 + F (hydrogen fluoride) → FC1CC1 (fluorocyclopropane) + COC1CCCC1 (methoxycyclopentane); broken C-C in COC1CCCC1C1CC1 96.6, F-H in F (hydrogen fluoride) 136.3; formed C-F in FC1CC1 (fluorocyclopropane) 119.8, C-H in COC1CCCC1 (methoxycyclopentane) 97.0; ΔH 232.9 - 216.8 = 16.1 kcal/mol

COC1CCCC1CN + O (water) → COC1CCCC1O + CN (methylamine); broken C-C in COC1CCCC1CN 80.6, O-H in O (water) 118.6; formed C-O in COC1CCCC1O 95.2, C-H in CN (methylamine) 92.7; ΔH 199.2 - 187.9 = 11.3 kcal/mol

COC1CCCC1N + Br (hydrogen bromide) → CBr (bromomethane) + NC1CCCC1O; broken C-O in COC1CCCC1N 81.5, Br-H in Br (hydrogen bromide) 87.2; formed C-Br in CBr (bromomethane) 70.2, O-H in NC1CCCC1O 105.6; ΔH 168.7 - 175.8 = -7.1 kcal/mol

COC1CCCC1SC + O (water) → COC1C(O)CCC1SC + [H][H] (hydrogen); broken C-H in COC1CCCC1SC 98.5, O-H in O (water) 118.6; formed C-O in COC1C(O)CCC1SC 95.0, H-H in [H][H] (hydrogen) 104.1; ΔH 217.1 - 199.1 = 18.0 kcal/mol